**Bond dissociation enthalpies, computed (gas phase, 298.15 K, ±2 kJ/mol)**

CSCSSCBr:

| bond | radicals formed | bond dissociation enthalpy (kJ/mol) |
| --- | --- | --- |
| C-H | [CH2]SCSSCBr + hydrogen atom, [H] | 397 |
| C-H | CSCSS[CH]Br + hydrogen atom, [H] | 394 |
| C-H | CS[CH]SSCBr + hydrogen atom, [H] | 372 |
| C-S | methyl radical, [CH3] + [S]CSSCBr | 315 |
| C-S | C[S] + [CH2]SSCBr | 288 |
| S-S | CSC[S] + [S]CBr | 280 |
| C-Br | [CH2]SSCSC + bromine atom, [Br] | 269 |
| C-S | CSCS[S] + [CH2]Br | 244 |
| C-S | [CH2]SC + [S]SCBr | 226 |

COCC(O)COS(C)(=O)=O:

| bond | radicals formed | bond dissociation enthalpy (kJ/mol) |
| --- | --- | --- |
| O-H | COCC([O])COS(C)(=O)=O + hydrogen atom, [H] | 456 |
| C-H | [CH2]S(=O)(=O)OCC(O)COC + hydrogen atom, [H] | 441 |
| C-H | COCC(O)[CH]OS(C)(=O)=O + hydrogen atom, [H] | 425 |
| C-O | COC[CH]COS(C)(=O)=O + hydroxyl radical, [OH] | 407 |
| C-H | [CH2]OCC(O)COS(C)(=O)=O + hydrogen atom, [H] | 404 |
| C-H | CO[CH]C(O)COS(C)(=O)=O + hydrogen atom, [H] | 402 |
| C-H | COC[C](O)COS(C)(=O)=O + hydrogen atom, [H] | 392 |
| C-O | [CH2]C(O)COC + CS([O])(=O)=O | 373 |
| C-C | COC[CH]O + [CH2]OS(C)(=O)=O | 368 |
| C-O | methoxy radical, C[O] + [CH2]C(O)COS(C)(=O)=O | 363 |
| C-O | methyl radical, [CH3] + CS(=O)(=O)OCC(O)C[O] | 351 |
| O-S | COCC(O)C[O] + C[S](=O)=O | 342 |
| C-C | [CH2]OC + CS(=O)(=O)OC[CH]O | 339 |
| C-S | COCC(O)CO[S](=O)=O + methyl radical, [CH3] | 327 |